Distorted molecules: calculated positions (Å), relaxed positions (Å), forces (eV/Å, ±0.009) and work on the way back, half of force times distance (eV); atoms in the order of the SMILES, hydrogens last

CN(C)[C@@H]1CCC=C1c1cccs1

{"atoms": ["C", "N", "C", "C", "C", "C", "C", "C", "C", "C", "C", "C", "S", "H", "H", "H", "H", "H", "H", "H", "H", "H", "H", "H", "H", "H", "H", "H"],
 "positions": [[0.101, 0.317, -2.793], [-0.076, 0.514, -1.382], [-1.131, 1.461, -1.104], [-0.08, -0.695, -0.652], [-1.444, -1.484, -0.832], [-2.275, -1.342, 0.396], [-1.301, -0.821, 1.497], [-0.104, -0.493, 0.905], [1.101, -0.033, 1.559], [2.11, 0.639, 0.998], [3.162, 0.964, 1.934], [2.799, 0.623, 3.223], [1.292, -0.093, 3.279], [-0.777, -0.148, -3.291], [0.901, -0.355, -2.967], [0.331, 1.246, -3.329], [-1.237, 1.644, -0.035], [-0.884, 2.406, -1.555], [-2.134, 1.083, -1.484], [0.751, -1.343, -0.905], [-1.219, -2.616, -0.949], [-1.963, -1.205, -1.678], [-2.709, -2.287, 0.791], [-3.086, -0.629, 0.339], [-1.467, -0.847, 2.519], [2.209, 0.848, -0.168], [4.11, 1.582, 1.682], [3.326, 0.851, 4.092]],
 "relaxed_positions": [[0.109, 0.327, -2.779], [-0.056, 0.543, -1.355], [-1.162, 1.448, -1.1], [-0.157, -0.724, -0.627], [-1.466, -1.533, -0.82], [-2.29, -1.333, 0.464], [-1.271, -0.845, 1.451], [-0.108, -0.514, 0.873], [1.08, 0.006, 1.531], [2.155, 0.639, 0.957], [3.143, 1.022, 1.903], [2.808, 0.672, 3.18], [1.295, -0.127, 3.239], [-0.776, -0.121, -3.255], [0.96, -0.33, -2.954], [0.303, 1.28, -3.268], [-1.269, 1.613, -0.03], [-0.955, 2.404, -1.578], [-2.12, 1.076, -1.496], [0.706, -1.313, -0.948], [-1.218, -2.587, -0.932], [-2.003, -1.23, -1.718], [-2.774, -2.255, 0.788], [-3.083, -0.591, 0.333], [-1.479, -0.742, 2.509], [2.195, 0.845, -0.101], [4.057, 1.535, 1.649], [3.37, 0.834, 4.084]],
 "forces": [[-0.807, 0.187, -0.615], [1.075, 1.467, -0.392], [-1.012, -0.89, 0.146], [-2.472, -1.033, 2.103], [2.104, -2.996, 0.943], [0.011, 0.057, 3.028], [1.71, -0.325, -4.16], [-0.988, -0.474, -0.125], [-1.573, -0.051, 0.785], [2.936, 0.94, -3.011], [0.793, 1.331, -0.176], [0.597, 0.665, -1.898], [-0.963, -0.851, 0.084], [0.034, 0.265, 0.158], [0.948, -0.627, -0.074], [-0.152, -0.07, 0.337], [0.104, -0.187, -0.008], [-0.051, 0.291, -0.404], [0.82, 0.57, 0.241], [0.266, 0.234, -0.279], [-0.183, 1.769, 0.042], [-0.947, 0.689, -1.937], [0.13, 0.443, -0.575], [-0.361, 0.177, -0.346], [-0.476, 0.139, 1.72], [-0.441, -0.496, 2.784], [-1.812, -1.368, 0.437], [0.713, 0.142, 1.193]],
 "work": [[-0.007], [0.027], [0.022], [0.136], [0.056], [0.103], [0.125], [0.009], [0.005], [0.128], [0.034], [0.06], [0.011], [0.006], [0.02], [0.011], [0.001], [0.006], [0.002], [0.004], [0.026], [0.049], [0.004], [0.004], [0.002], [0.097], [0.073], [0.01]]}

Sum of the work: 1.023 eV. Energy above the relaxed shape: 1.048 eV

C#CCCSC(=O)C[N+](=O)[O-]

{"atoms": ["C", "C", "C", "C", "S", "C", "O", "C", "N", "O", "O", "H", "H", "H", "H", "H", "H", "H"],
 "positions": [[1.462, -0.629, 3.391], [0.486, -0.358, 2.962], [-0.653, 0.243, 2.179], [-1.296, -0.683, 1.161], [-0.005, -1.269, -0.214], [-0.382, 0.013, -1.245], [-0.957, 1.091, -1.036], [0.816, -0.047, -2.407], [0.482, 1.034, -3.362], [0.952, 2.104, -3.374], [-0.423, 0.482, -4.231], [2.165, -1.062, 4.026], [-0.386, 1.083, 1.529], [-1.371, 0.684, 2.884], [-2.023, -0.152, 0.598], [-1.607, -1.525, 1.727], [1.791, 0.151, -2.034], [0.725, -1.104, -2.774]],
 "relaxed_positions": [[1.42, -0.703, 3.501], [0.513, -0.211, 2.878], [-0.597, 0.349, 2.113], [-1.244, -0.677, 1.185], [-0.121, -1.302, -0.083], [-0.194, 0.071, -1.186], [-0.89, 1.04, -1.033], [0.759, -0.091, -2.362], [0.416, 0.916, -3.4], [1.051, 1.955, -3.398], [-0.495, 0.629, -4.16], [2.223, -1.124, 4.052], [-0.256, 1.203, 1.527], [-1.36, 0.718, 2.799], [-2.099, -0.242, 0.673], [-1.565, -1.557, 1.741], [1.777, 0.1, -2.039], [0.663, -1.076, -2.81]],
 "forces": [[11.945, -4.247, 6.356], [-13.72, 5.257, -7.695], [0.838, 0.425, -0.142], [1.956, -0.674, 0.396], [-2.256, -0.377, 2.52], [2.882, 4.114, -1.051], [0.242, -2.744, -0.548], [-2.388, -0.509, 0.972], [-4.032, -6.07, -3.522], [0.656, 1.825, 0.155], [2.763, 2.899, 2.403], [1.005, -0.109, 0.195], [0.875, 0.188, 0.702], [-0.186, -0.525, -0.257], [-0.761, 0.028, -0.374], [-0.682, -1.145, -0.396], [0.591, 0.209, 0.844], [0.272, 1.456, -0.56]],
 "work": [[0.256], [0.524], [0.051], [0.054], [0.302], [0.359], [0.077], [0.101], [0.558], [-0.105], [0.199], [0.035], [0.067], [0.001], [0.014], [0.001], [-0.012], [0.022]]}

Sum of the work: 2.505 eV. Energy above the relaxed shape: 2.781 eV